**Calculated enthalpies of homolysis (gas phase, 298.15 K, machine-learned potential, ±0.6 kcal/mol)**

CC(=O)OC(N)C(=O)OC[N+](=O)[O-]:

bond	radicals formed	enthalpy of homolysis (kcal/mol)
C-N	[CH2]OC(=O)C(N)OC(C)=O + O=[N+][O-]	58.7
C-O	CC([O])=O + N[CH]C(=O)OC[N+](=O)[O-]	69.7
C-N	CC(=O)O[CH]C(=O)OC[N+](=O)[O-] + [NH2] (amino radical)	82.9
C-H	CC(=O)O[C](N)C(=O)OC[N+](=O)[O-] + [H] (hydrogen atom)	84.6
C-O	CC(=O)OC(N)C([O])=O + [CH2][N+](=O)[O-]	87.8
C-C	CC(=O)O[CH]N + O=[C]OC[N+](=O)[O-]	90.5
C-C	[CH3] (methyl radical) + NC(O[C]=O)C(=O)OC[N+](=O)[O-]	95.6
C-O	CC(=O)OC(N)[C]=O + [O]C[N+](=O)[O-]	99.1
C-H	[CH2]C(=O)OC(N)C(=O)OC[N+](=O)[O-] + [H] (hydrogen atom)	99.5
C-H	CC(=O)OC(N)C(=O)O[CH][N+](=O)[O-] + [H] (hydrogen atom)	100.4
C-O	C[C]=O (acetyl radical) + NC([O])C(=O)OC[N+](=O)[O-]	101.7
N-H	CC(=O)OC([NH])C(=O)OC[N+](=O)[O-] + [H] (hydrogen atom)	104.1

COC(=O)c1cccc(C=CC[N+](=O)[O-])c1:

bond	radicals formed	enthalpy of homolysis (kcal/mol)
C-N	[CH2]C=Cc1cccc(C(=O)OC)c1 + O=[N+][O-]	41.5
C-H	COC(=O)c1cccc(C=C[CH][N+](=O)[O-])c1 + [H] (hydrogen atom)	79.4
C-O	[CH3] (methyl radical) + [O]C(=O)c1cccc(C=CC[N+](=O)[O-])c1	88.1
C-H	[CH2]OC(=O)c1cccc(C=CC[N+](=O)[O-])c1 + [H] (hydrogen atom)	99.4
C-C	[CH]=Cc1cccc(C(=O)OC)c1 + [CH2][N+](=O)[O-]	100.7
C-O	C[O] (methoxy radical) + O=[C]c1cccc(C=CC[N+](=O)[O-])c1	101.0
C-H	COC(=O)c1cccc([C]=CC[N+](=O)[O-])c1 + [H] (hydrogen atom)	105.0
C-C	CO[C]=O + O=[N+]([O-])CC=Cc1c[c]ccc1	107.8
C-H	COC(=O)c1cccc(C=[C]C[N+](=O)[O-])c1 + [H] (hydrogen atom)	111.0
C-H	COC(=O)c1cc[c]c(C=CC[N+](=O)[O-])c1 + [H] (hydrogen atom)	112.4
C-H	COC(=O)c1c[c]cc(C=CC[N+](=O)[O-])c1 + [H] (hydrogen atom)	113.1
C-H	COC(=O)c1[c]c(C=CC[N+](=O)[O-])ccc1 + [H] (hydrogen atom)	113.3
C-H	COC(=O)c1[c]ccc(C=CC[N+](=O)[O-])c1 + [H] (hydrogen atom)	114.2
C-C	COC(=O)c1c[c]ccc1 + [CH]=CC[N+](=O)[O-]	117.6

CS(=O)(=O)COC(=O)COS(=O)(=O)O:

bond	radicals formed	enthalpy of homolysis (kcal/mol)
C-S	C[S](=O)=O + [CH2]OC(=O)COS(=O)(=O)O	68.2
C-S	[CH3] (methyl radical) + O=C(COS(=O)(=O)O)OC[S](=O)=O	75.0
C-O	[CH2]C(=O)OCS(C)(=O)=O + [O]S(=O)(=O)O	87.2
O-S	CS(=O)(=O)COC(=O)C[O] + O=[S](=O)O	89.8
C-O	[CH2]S(C)(=O)=O + [O]C(=O)COS(=O)(=O)O	94.2
C-H	CS(=O)(=O)COC(=O)[CH]OS(=O)(=O)O + [H] (hydrogen atom)	95.6
O-S	CS(=O)(=O)COC(=O)CO[S](=O)=O + [OH] (hydroxyl radical)	97.4
C-C	CS(=O)(=O)CO[C]=O + [CH2]OS(=O)(=O)O	97.8
C-H	CS(=O)(=O)[CH]OC(=O)COS(=O)(=O)O + [H] (hydrogen atom)	98.7
C-O	CS(=O)(=O)C[O] + O=[C]COS(=O)(=O)O	103.5
C-H	[CH2]S(=O)(=O)COC(=O)COS(=O)(=O)O + [H] (hydrogen atom)	105.0
O-H	CS(=O)(=O)COC(=O)COS([O])(=O)=O + [H] (hydrogen atom)	115.8

COc1ccc(C(C)=O)s1:

bond	radicals formed	enthalpy of homolysis (kcal/mol)
C-O	[CH3] (methyl radical) + CC(=O)c1ccc([O])s1	50.9
C-C	COc1ccc([C]=O)s1 + [CH3] (methyl radical)	84.4
C-H	[CH2]C(=O)c1ccc(OC)s1 + [H] (hydrogen atom)	96.8
C-H	[CH2]Oc1ccc(C(C)=O)s1 + [H] (hydrogen atom)	98.3
C-O	C[O] (methoxy radical) + CC(=O)c1cc[c]s1	103.5
C-C	COc1cc[c]s1 + C[C]=O (acetyl radical)	105.8
C-H	COc1c[c]c(C(C)=O)s1 + [H] (hydrogen atom)	114.7
C-H	COc1[c]cc(C(C)=O)s1 + [H] (hydrogen atom)	116.0